# Proton affinities, calculated (isolated molecules, 298.15 K, machine-learned potential, ±2 kJ/mol)

## C=C(C)C(O)C(=O)CB(O)O

ion formed: atom | proton affinity (kJ/mol)
- C=C(C)C(O)C(=[OH+])CB(O)O: O | 871
- C=C(C)C([OH2+])C(=O)CB(O)O: O | 755

## C#Cc1cccc(NC(=O)CF)c1

- C#Cc1cccc(NC(=[OH+])CF)c1: O | 863